Isomers, computed (isolated molecules, 298.15 K):

**C4H7ClSi (±1.2 kJ/mol)**

{"isomer": "[SiH3]C=C=CCCl", "enthalpy_above_the_lowest_of_these_kj_per_mol": 52}
{"isomer": "[SiH3][C@H]1C=C(Cl)C1", "enthalpy_above_the_lowest_of_these_kj_per_mol": 43}
{"isomer": "[SiH3]C1=C[C@H](Cl)C1", "enthalpy_above_the_lowest_of_these_kj_per_mol": 41}
{"isomer": "[SiH3]C#CCCCl", "enthalpy_above_the_lowest_of_these_kj_per_mol": 29}
{"isomer": "C=C([SiH3])/C=C/Cl", "enthalpy_above_the_lowest_of_these_kj_per_mol": 7}
{"isomer": "[SiH3]/C=C/C=C\\Cl", "enthalpy_above_the_lowest_of_these_kj_per_mol": 0}

**C5H5N3O4 (±2 kJ/mol)**

{"isomer": "CC(=O)Nc1cc([N+](=O)[O-])on1", "enthalpy_above_the_lowest_of_these_kj_per_mol": 219}
{"isomer": "CC(=O)Nc1cc([N+](=O)[O-])no1", "enthalpy_above_the_lowest_of_these_kj_per_mol": 216}
{"isomer": "CC(=O)Nc1coc([N+](=O)[O-])n1", "enthalpy_above_the_lowest_of_these_kj_per_mol": 124}
{"isomer": "CC(=O)Nc1nc([N+](=O)[O-])co1", "enthalpy_above_the_lowest_of_these_kj_per_mol": 107}
{"isomer": "CC(=O)[C@H](C(=O)O)c1nnno1", "enthalpy_above_the_lowest_of_these_kj_per_mol": 0}

**C7H9NO4S (±2 kJ/mol)**

{"isomer": "C=C[C@H](S/C=C\\C(=O)OC)[N+](=O)[O-]", "enthalpy_above_the_lowest_of_these_kj_per_mol": 392}
{"isomer": "C=C[C@H](S/C=C\\OC(C)=O)[N+](=O)[O-]", "enthalpy_above_the_lowest_of_these_kj_per_mol": 389}
{"isomer": "CS(=O)(=O)[C@@H]1C=C[C@H]([N+](=O)[O-])C=C1", "enthalpy_above_the_lowest_of_these_kj_per_mol": 381}
{"isomer": "CS(=O)(=O)c1cc(CN)c(C=O)o1", "enthalpy_above_the_lowest_of_these_kj_per_mol": 173}
{"isomer": "CS(=O)(=O)C(=O)CCC(=O)CC#N", "enthalpy_above_the_lowest_of_these_kj_per_mol": 115}
{"isomer": "CC(=O)Nc1ccc(S(C)(=O)=O)o1", "enthalpy_above_the_lowest_of_these_kj_per_mol": 91}
{"isomer": "CC(=O)Oc1ccc(S(C)(=O)=O)[nH]1", "enthalpy_above_the_lowest_of_these_kj_per_mol": 61}
{"isomer": "CC(=O)[C@H]1C(=O)NC(=O)[C@@H]1[S@@](C)=O", "enthalpy_above_the_lowest_of_these_kj_per_mol": 0}

**C7H12N2 (±0.8 kJ/mol)**

{"isomer": "C#CC/C(CCN)=N/C", "enthalpy_above_the_lowest_of_these_kj_per_mol": 3}
{"isomer": "C#CC/C(CCN)=N\\C", "enthalpy_above_the_lowest_of_these_kj_per_mol": 0}

**C14H21ClO3S (±1.2 kJ/mol)**

{"isomer": "O=C[C@H]1CCCC[C@@](Cl)(C(=O)O[C@@H]2CCCCS2)C1", "enthalpy_above_the_lowest_of_these_kj_per_mol": 9}
{"isomer": "O=C[C@H]1CCCC[C@](Cl)(C(=O)O[C@@H]2CCCCS2)C1", "enthalpy_above_the_lowest_of_these_kj_per_mol": 4}
{"isomer": "O=C[C@H]1CCCC[C@@](Cl)(C(=O)O[C@H]2CCCCS2)C1", "enthalpy_above_the_lowest_of_these_kj_per_mol": 2}
{"isomer": "O=C[C@H]1CCCC[C@](Cl)(C(=O)O[C@H]2CCCCS2)C1", "enthalpy_above_the_lowest_of_these_kj_per_mol": 0}

**C11H17ClN2O2S (±1.1 kJ/mol)**

{"isomer": "CS[C@]12C[C@H](C#N)C[C@@H](Cl)N[C@H]1CCOCO2", "enthalpy_above_the_lowest_of_these_kj_per_mol": 21}
{"isomer": "CS[C@]12C[C@H](C#N)C[C@H](Cl)N[C@@H]1CCOCO2", "enthalpy_above_the_lowest_of_these_kj_per_mol": 16}
{"isomer": "CS[C@]12C[C@H](C#N)C[C@H](Cl)N[C@H]1CCOCO2", "enthalpy_above_the_lowest_of_these_kj_per_mol": 12}
{"isomer": "CS[C@]12C[C@H](C#N)C[C@@H](Cl)N[C@@H]1CCOCO2", "enthalpy_above_the_lowest_of_these_kj_per_mol": 0}